## Enthalpies of homolysis, computed (isolated molecules, 298.15 K, ±0.02 eV)

### CN(C=O)CCC#N

bond	radicals formed	enthalpy of homolysis (eV)
C-C	[CH2]N(C)C=O + [CH2]C#N	3.330
C-N	C[N]CCC#N + [CH]=O	4.075
C-H	[CH2]N(C=O)CCC#N + [H]	4.102
C-H	CN(C=O)C[CH]C#N + [H]	4.115
C-N	C[N]C=O + [CH2]CC#N	4.121
C-N	[CH3] + N#CCC[N]C=O	4.122
C-H	CN([C]=O)CCC#N + [H]	4.135
C-H	CN([CH]CC#N)C=O + [H]	4.205
C-C	[CH2]CN(C)C=O + [C]#N	5.288

### Cc1cnc(F)nn1

bond	radicals formed	enthalpy of homolysis (eV)
C-H	[CH2]c1cnc(F)nn1 + [H]	4.003
C-C	[CH3] + Fc1nc[c]nn1	4.528
C-H	Cc1[c]nc(F)nn1 + [H]	4.589
C-F	Cc1cn[c]nn1 + [F]	5.575